Electron affinities of radicals (computed, isolated molecules, 298.15 K, machine-learned potential, ±0.5 kcal/mol):

radical: anion | electron affinity (kcal/mol)
- [O]c1ccc2ccc(O)nc2c1: [O-]c1ccc2ccc(O)nc2c1 | 62.0
- [O]c1ccc2ccc(S)nc2c1: [O-]c1ccc2ccc(S)nc2c1 | 64.2
- Oc1ccc2ccc([S])nc2c1: Oc1ccc2ccc([S-])nc2c1 | 65.5
- [O]c1ccc2ccc(O)cc2n1: [O-]c1ccc2ccc(O)cc2n1 | 69.1